Bonds broken and formed (computed, gas phase, 298.15 K, bond dissociation enthalpies in kJ/mol, from a machine-learned potential, ±1.9 kJ/mol)

CC(C)CC=CCS + hydrogen ([H][H]) → methane (C) + CCCC=CCS
Broken: C-C in CC(C)CC=CCS 371.8, H-H in hydrogen ([H][H]) 435.4
Formed: C-H in methane (C) 438.0, C-H in CCCC=CCS 413.8
ΔH = 807.2 - 851.8 = -44.6 kJ/mol